Computed heats of reaction (gas phase, 298.15 K, from a machine-learned potential, ±0.04 eV)

reaction: type; reaction enthalpy (eV)
O=C(C=C(O)CO)Cc1ccc(Cl)cc1 + ClCl → O=C(C=C(O)CO)C(Cl)c1ccc(Cl)cc1 + Cl: chlorination of a saturated carbon; -1.126
O=C(C=C(O)Cc1ccccc1)Cc1cccs1 + ClCl → O=C(C=C(O)C(Cl)c1ccccc1)Cc1cccs1 + Cl: chlorination of a saturated carbon; -1.087
O=C(C=C(O)F)CC(F)F + C → CCC(F)F + O=CC=C(O)F: exchange of groups with methane; 0.816